Reaction enthalpies from bond strengths (computed, isolated molecules, 298.15 K, bond dissociation enthalpies in kcal/mol, ±0.5 kcal/mol)

N#CCOC(=O)C(O)O + water (O) → O=C(OCO)C(O)O + hydrogen cyanide (C#N); broken C-C in N#CCOC(=O)C(O)O 113.8, O-H in water (O) 118.6; formed C-O in O=C(OCO)C(O)O 100.0, C-H in hydrogen cyanide (C#N) 126.3; ΔH 232.4 - 226.3 = 6.1 kcal/mol